Bond strengths (calculated, isolated molecules, 298.15 K, some bonds left out, machine-learned potential, ±0.5 kcal/mol)

CCCC(=O)CC(C)C:

bond: radicals formed, bond dissociation enthalpy (kcal/mol)
C-C: [CH2]C(=O)CCC + C[CH]C, 82.7
C-C: [CH2]C + [CH2]C(=O)CC(C)C, 83.6
C-C: [CH2]CC + CC(C)C[C]=O, 83.8
C-C: CCC[C]=O + [CH2]C(C)C, 84.1
C-C: C[CH]CC(=O)CCC + [CH3], 88.2
C-C: [CH3] + [CH2]CC(=O)CC(C)C, 90.1
C-H: CC[CH]C(=O)CC(C)C + [H], 92.1
C-H: CCCC(=O)[CH]C(C)C + [H], 92.4
C-H: CCCC(=O)C[C](C)C + [H], 96.5
C-H: C[CH]CC(=O)CC(C)C + [H], 98.9
C-H: [CH2]CCC(=O)CC(C)C + [H], 101.6
C-H: [CH2]C(C)CC(=O)CCC + [H], 101.8

CC(=O)C(O)C(C)O:

C-C: CC(=O)[CH]O + C[CH]O, 70.8
C-H: CC(=O)[C](O)C(C)O + [H], 83.2
C-C: C[C]=O + CC(O)[CH]O, 83.4
C-C: CC(=O)C(O)[CH]O + [CH3], 87.3
C-C: [CH3] + CC(O)C(O)[C]=O, 88.6
C-O: CC(=O)[CH]C(C)O + [OH], 91.2
C-H: C[C](O)C(O)C(C)=O + [H], 93.9
C-H: [CH2]C(=O)C(O)C(C)O + [H], 97.0
C-O: C[CH]C(O)C(C)=O + [OH], 97.7
C-H: [CH2]C(O)C(O)C(C)=O + [H], 103.0
O-H: CC(=O)C(O)C(C)[O] + [H], 107.9
O-H: CC(=O)C([O])C(C)O + [H], 108.0

NCCC(=O)CC(=O)O:

C-C: [CH2]N + [CH2]C(=O)CC(=O)O, 78.4
C-C: NCC[C]=O + [CH2]C(=O)O, 78.9
C-C: [CH2]C(=O)CCN + O=[C]O, 85.4
C-C: [CH2]CN + O=[C]CC(=O)O, 87.1
C-N: [NH2] + [CH2]CC(=O)CC(=O)O, 87.7
C-H: N[CH]CC(=O)CC(=O)O + [H], 91.2
C-H: NCCC(=O)[CH]C(=O)O + [H], 91.5
C-H: NC[CH]C(=O)CC(=O)O + [H], 93.8
N-H: [NH]CCC(=O)CC(=O)O + [H], 100.8
C-O: NCCC(=O)C[C]=O + [OH], 109.2
O-H: NCCC(=O)CC([O])=O + [H], 110.9

CC(=O)OC(C)Cl:

C-Cl: C[CH]OC(C)=O + [Cl], 83.4
C-O: CC([O])=O + C[CH]Cl, 87.4
C-C: CC(=O)O[CH]Cl + [CH3], 91.9
C-C: [CH3] + CC(Cl)O[C]=O, 95.0
C-O: C[C]=O + CC([O])Cl, 97.6
C-H: [CH2]C(=O)OC(C)Cl + [H], 98.5
C-H: C[C](Cl)OC(C)=O + [H], 99.3
C-H: [CH2]C(Cl)OC(C)=O + [H], 102.8

C=CCOCBr:

C-Br: [CH2]OCC=C + [Br], 69.9
C-O: [CH2]C=C + [O]CBr, 71.5
C-H: C=C[CH]OCBr + [H], 83.2
C-O: C=CC[O] + [CH2]Br, 87.9
C-H: C=CCO[CH]Br + [H], 97.3
C-C: [CH]=C + [CH2]OCBr, 99.3
C-H: C=[C]COCBr + [H], 109.4
C-H: [CH]=CCOCBr + [H], 111.7

C#Cc1cocc1C:

C-H: C#Cc1cocc1[CH2] + [H], 90.9
C-C: C#Cc1[c]coc1 + [CH3], 112.5
C-H: C#Cc1co[c]c1C + [H], 120.1
C-H: C#Cc1[c]occ1C + [H], 120.3
C-C: [C]#C + Cc1[c]coc1, 147.3

C#CCC=CS:

C-H: C#C[CH]C=CS + [H], 76.5
S-H: C#CCC=C[S] + [H], 80.0
C-S: [CH]=CCC#C + [SH], 87.3
C-C: C#C[CH2] + [CH]=CS, 89.4
C-H: C#CCC=[C]S + [H], 105.2
C-C: [C]#C + [CH2]C=CS, 107.2
C-H: C#CC[C]=CS + [H], 109.5
C-H: [C]#CCC=CS + [H], 133.4

CN(C)C(=S)CCN:

C-C: [CH2]C(=S)N(C)C + [CH2]N, 74.5
C-N: [CH3] + C[N]C(=S)CCN, 77.1
C-C: CN(C)[C]=S + [CH2]CN, 82.4
C-N: [CH2]CC(=S)N(C)C + [NH2], 87.0
C-H: CN(C)C(=S)[CH]CN + [H], 90.8
C-H: CN(C)C(=S)C[CH]N + [H], 90.9
C-N: C[N]C + NCC[C]=S, 91.4
C-H: [CH2]N(C)C(=S)CCN + [H], 91.5
N-H: CN(C)C(=S)CC[NH] + [H], 100.3